# Computed conformers of c1ncc2c(n1)CCCCN2 (gas phase, atoms numbered as in the SMILES, hydrogens last, from a machine-learned potential, ±0.1 kcal/mol)

conformer: shape | energy above the lowest (kcal/mol)
1: differs in other angles | 0.00
2: differs in other angles | 1.73